## Computed conformers (gas phase, atoms numbered as in the SMILES, hydrogens last, machine-learned potential, ±0.4 kJ/mol)

### C[Si](C)(C)[C@@H]1C[C@@H](NN)[C@@H]([Si](C)(C)C)c2occ(O)c2[C@@H]1S

| conformer | shape | energy above the lowest (kJ/mol) |
| --- | --- | --- |
| 1 | C1-Si2-C5-C6 159°; C6-C7-N8-N9 -65°; C7-N8-N9-H37 85°; C7-C10-Si11-C12 133°; C17-C18-O19-H50 -146° | 0.00 |
| 2 | C1-Si2-C5-C6 44°; C6-C7-N8-N9 -171°; C7-N8-N9-H37 86°; C7-C10-Si11-C12 80°; C17-C18-O19-H50 -145° | 7.00 |
| 3 | C1-Si2-C5-C6 44°; C6-C7-N8-N9 -67°; C7-N8-N9-H37 158°; C7-C10-Si11-C12 -154°; C17-C18-O19-H50 -140° | 7.79 |
| 4 | C1-Si2-C5-C6 -43°; C6-C7-N8-N9 -72°; C7-N8-N9-H37 -88°; C7-C10-Si11-C12 -74°; C17-C18-O19-H50 -174° | 8.46 |
| 5 | C1-Si2-C5-C6 -150°; C6-C7-N8-N9 -176°; C7-N8-N9-H37 -95°; C7-C10-Si11-C12 175°; C17-C18-O19-H50 168° | 14.30 |

### C[Si](C)(C)[C@@H]1C[C@@H](NN)[C@H]([Si](C)(C)C)c2occ(O)c2[C@H]1S

| conformer | shape | energy above the lowest (kJ/mol) |
| --- | --- | --- |
| 1 | C1-Si2-C5-C6 -155°; C6-C7-N8-N9 -80°; C7-N8-N9-H37 -32°; C7-C10-Si11-C12 -71°; C17-C18-O19-H50 147° | 0.00 |
| 2 | C1-Si2-C5-C6 172°; C6-C7-N8-N9 -167°; C7-N8-N9-H37 84°; C7-C10-Si11-C12 25°; C17-C18-O19-H50 148° | 8.60 |
| 3 | C1-Si2-C5-C6 -62°; C6-C7-N8-N9 -169°; C7-N8-N9-H37 82°; C7-C10-Si11-C12 25°; C17-C18-O19-H50 142° | 9.27 |
| 4 | C1-Si2-C5-C6 -173°; C6-C7-N8-N9 -172°; C7-N8-N9-H37 150°; C7-C10-Si11-C12 -96°; C17-C18-O19-H50 -4° | 10.34 |
| 5 | C1-Si2-C5-C6 173°; C6-C7-N8-N9 -74°; C7-N8-N9-H37 154°; C7-C10-Si11-C12 173°; C17-C18-O19-H50 1° | 12.93 |

### C[Si](C)(C)[C@H]1C[C@@](O)(CNc2cc(S(N)(=O)=O)ccn2)C1

| conformer | shape | energy above the lowest (kJ/mol) |
| --- | --- | --- |
| 1 | C1-Si2-C5-C6 -61°; C6-C7-O8-H34 -46°; C6-C7-C9-N10 -69°; C7-C9-N10-C11 101°; C9-N10-C11-C12 -171° | 0.00 |
| 2 | C1-Si2-C5-C6 -52°; C6-C7-O8-H34 94°; C6-C7-C9-N10 -44°; C7-C9-N10-C11 -78°; C9-N10-C11-C12 -165°; hydrogen bond O8-H···N20 1.89 Å | 1.79 |
| 3 | C1-Si2-C5-C6 67°; C6-C7-O8-H34 164°; C6-C7-C9-N10 152°; C7-C9-N10-C11 81°; C9-N10-C11-C12 163°; hydrogen bond O8-H···N20 1.87 Å | 2.70 |
| 4 | C1-Si2-C5-C6 -51°; C6-C7-O8-H34 -45°; C6-C7-C9-N10 -70°; C7-C9-N10-C11 170°; C9-N10-C11-C12 167° | 7.61 |

### C[Si](C)(C)[C@H]1C[C@](O)(CNc2cc(S(N)(=O)=O)ccn2)C1

| conformer | shape | energy above the lowest (kJ/mol) |
| --- | --- | --- |
| 1 | C1-Si2-C5-C6 -48°; C6-C7-O8-H34 -118°; C6-C7-C9-N10 62°; C7-C9-N10-C11 87°; C9-N10-C11-C12 164°; hydrogen bond O8-H···N20 1.88 Å | 0.00 |
| 2 | C1-Si2-C5-C6 -173°; C6-C7-O8-H34 -137°; C6-C7-C9-N10 -160°; C7-C9-N10-C11 -88°; C9-N10-C11-C12 -163°; hydrogen bond O8-H···N20 1.90 Å | 0.73 |
| 3 | C1-Si2-C5-C6 -172°; C6-C7-O8-H34 60°; C6-C7-C9-N10 -167°; C7-C9-N10-C11 98°; C9-N10-C11-C12 -167° | 2.10 |
| 4 | C1-Si2-C5-C6 -53°; C6-C7-O8-H34 57°; C6-C7-C9-N10 -171°; C7-C9-N10-C11 166°; C9-N10-C11-C12 168° | 4.73 |
| 5 | C1-Si2-C5-C6 74°; C6-C7-O8-H34 -118°; C6-C7-C9-N10 62°; C7-C9-N10-C11 87°; C9-N10-C11-C12 163°; hydrogen bond O8-H···N20 1.88 Å | 5.92 |

### C[Si](C)(C)[C@@H]1C[C@H](OC(F)(F)F)[C@@H](S)CS1

| conformer | shape | energy above the lowest (kJ/mol) |
| --- | --- | --- |
| 1 | C1-Si2-C5-C6 -178°; C6-C7-O8-C9 99°; C7-O8-C9-F10 -57°; C7-C13-S14-H31 -59°; Si2 on C5 equatorial; O8 on C7 equatorial; S14 on C13 equatorial | 0.00 |
| 2 | C1-Si2-C5-C6 -59°; C6-C7-O8-C9 101°; C7-O8-C9-F10 -176°; C7-C13-S14-H31 169°; Si2 on C5 equatorial; O8 on C7 equatorial; S14 on C13 equatorial | 4.27 |
| 3 | C1-Si2-C5-C6 60°; C6-C7-O8-C9 -46°; C7-O8-C9-F10 -45°; C7-C13-S14-H31 -55°; Si2 on C5 equatorial; O8 on C7 equatorial; S14 on C13 equatorial | 11.31 |
| 4 | C1-Si2-C5-C6 -179°; C6-C7-O8-C9 -51°; C7-O8-C9-F10 -44°; C7-C13-S14-H31 60°; Si2 on C5 equatorial; O8 on C7 equatorial; S14 on C13 equatorial | 15.55 |

### C[Si](C)(C)[C@@H]1C[C@@H](OCc2cnc(C=O)nc2Cl)[C@@H](B(O)O)O1

| conformer | shape | energy above the lowest (kJ/mol) |
| --- | --- | --- |
| 1 | C1-Si2-C5-C6 -63°; C6-C7-O8-C9 -84°; C7-O8-C9-C10 170°; O8-C9-C10-C11 100°; N12-C13-C14-O15 179°; hydrogen bond O22-H···O23 2.17 Å | 0.00 |
| 2 | C1-Si2-C5-C6 -62°; C6-C7-O8-C9 -85°; C7-O8-C9-C10 171°; O8-C9-C10-C11 101°; N12-C13-C14-O15 1°; hydrogen bond O21-H···O23 2.16 Å | 0.73 |
| 3 | C1-Si2-C5-C6 57°; C6-C7-O8-C9 -171°; C7-O8-C9-C10 161°; O8-C9-C10-C11 -3°; N12-C13-C14-O15 180°; hydrogen bond O22-H···O23 2.15 Å | 4.25 |
| 4 | C1-Si2-C5-C6 176°; C6-C7-O8-C9 -94°; C7-O8-C9-C10 79°; O8-C9-C10-C11 70°; N12-C13-C14-O15 -1°; hydrogen bond O22-H···O23 2.17 Å | 6.48 |
| 5 | C1-Si2-C5-C6 52°; C6-C7-O8-C9 -148°; C7-O8-C9-C10 -71°; O8-C9-C10-C11 94°; N12-C13-C14-O15 -177°; hydrogen bond O21-H···O8 2.13 Å | 23.02 |